Geometry and vibrations (calculated, gas phase, Å, at the energy minimum):

**O=C(c1ccco1)[C@@H]1CO1, C7H6O3**

Vibrational wavenumbers, cm⁻¹: 41, 69, 142, 180, 274, 296, 352, 484, 603, 625, 742, 764, 770, 854, 858, 896, 899, 907, 924, 1006, 1032, 1055, 1106, 1116, 1168, 1177, 1188, 1260, 1279, 1289, 1423, 1432, 1511, 1517, 1618, 1741, 3116, 3185, 3220, 3266, 3278, 3292
Zero-point energy: 310.8 kJ/mol
Entropy at 298.15 K (vibrations below 60 cm^-1 counted as 60): 384.1 J/(mol K)
Rotational constants (GHz): 3.731, 0.835, 0.715

16
O=C(c1ccco1)[C@@H]1CO1 C7H6O3
O -1.743 -0.478 1.143
C -0.610 -0.313 0.742
C -0.336 0.582 -0.383
C -1.172 1.332 -1.155
C -0.346 2.003 -2.099
C 0.928 1.610 -1.831
O 0.959 0.747 -0.791
C 0.556 -1.033 1.358
C 0.326 -2.403 1.835
O 0.414 -1.319 2.745
H -2.240 1.383 -1.043
H -0.650 2.685 -2.873
H 1.878 1.849 -2.272
H 1.548 -0.736 1.048
H -0.669 -2.815 1.721
H 1.158 -3.095 1.855

**CC(C)(C)c1cc(COCCl)c(C#N)o1, C11H14ClNO2**

Vibrational wavenumbers, cm⁻¹: 22, 24, 36, 73, 109, 116, 136, 168, 209, 226, 271, 275, 290, 305, 309, 342, 350, 412, 425, 449, 472, 505, 556, 596, 614, 689, 711, 720, 787, 838, 852, 946, 951, 961, 969, 976, 984, 1038, 1052, 1056, 1125, 1142, 1152, 1218, 1248, 1263, 1265, 1287, 1319, 1327, 1358, 1401, 1402, 1404, 1431, 1437, 1486, 1495, 1496, 1504, 1506, 1510, 1510, 1524, 1590, 1653, 2280, 3034, 3035, 3038, 3058, 3076, 3112, 3114, 3115, 3120, 3124, 3125, 3128, 3181, 3266
Zero-point energy: 614.2 kJ/mol
Entropy at 298.15 K (vibrations below 60 cm^-1 counted as 60): 528.2 J/(mol K)
Rotational constants (GHz): 0.908, 0.294, 0.256

29
CC(C)(C)c1cc(COCCl)c(C#N)o1 C11H14ClNO2
C 1.535 1.768 2.140
C 0.265 0.959 1.859
C 0.123 -0.156 2.891
C -0.957 1.881 1.921
C 0.355 0.351 0.496
C 0.312 -0.927 0.030
C 0.452 -0.857 -1.392
C 0.457 -1.987 -2.365
O -0.729 -2.775 -2.282
C -1.889 -2.090 -2.573
Cl -1.979 -1.578 -4.299
C 0.564 0.470 -1.678
C 0.736 1.146 -2.911
N 0.883 1.671 -3.933
O 0.514 1.220 -0.543
H 2.418 1.130 2.098
H 1.655 2.571 1.415
H 1.476 2.208 3.135
H -0.773 -0.749 2.711
H 0.045 0.280 3.887
H 0.988 -0.819 2.877
H -1.024 2.336 2.909
H -1.874 1.322 1.736
H -0.883 2.676 1.181
H 0.192 -1.819 0.618
H 0.587 -1.612 -3.382
H 1.263 -2.682 -2.142
H -1.994 -1.173 -1.996
H -2.717 -2.766 -2.406

**CN(C)CC(=O)NCC#N, C6H11N3O**

Vibrational wavenumbers, cm⁻¹: 32, 40, 86, 103, 166, 251, 258, 266, 294, 340, 360, 384, 400, 493, 559, 611, 670, 698, 862, 891, 917, 1006, 1053, 1070, 1077, 1124, 1133, 1180, 1208, 1250, 1304, 1307, 1311, 1379, 1385, 1448, 1467, 1469, 1488, 1494, 1508, 1509, 1521, 1546, 1767, 2295, 2965, 2970, 2997, 3082, 3083, 3084, 3085, 3128, 3132, 3138, 3574
Zero-point energy: 461.9 kJ/mol
Entropy at 298.15 K (vibrations below 60 cm^-1 counted as 60): 433.6 J/(mol K)
Rotational constants (GHz): 2.088, 0.794, 0.668

21
CN(C)CC(=O)NCC#N C6H11N3O
C -2.453 0.550 -1.025
N -1.181 0.334 -0.353
C -1.320 0.591 1.075
C -0.700 -1.018 -0.578
C 0.780 -1.166 -0.268
O 1.277 -2.224 0.065
N 1.496 -0.022 -0.451
C 2.868 0.046 -0.024
C 2.991 0.576 1.346
N 3.049 1.015 2.413
H -3.238 -0.124 -0.653
H -2.336 0.390 -2.095
H -2.779 1.575 -0.862
H -2.065 -0.072 1.537
H -0.367 0.438 1.581
H -1.628 1.623 1.230
H -1.233 -1.771 0.015
H -0.832 -1.272 -1.631
H 0.949 0.817 -0.577
H 3.274 -0.963 -0.048
H 3.448 0.677 -0.695